Effects of one substituent (computed, gas phase, 298.15 K, ±0.5 kcal/mol)

Bond dissociation enthalpy

| substituent | molecule | product | bond dissociation enthalpy (kcal/mol) |
| --- | --- | --- | --- |
| dimethylamino | CN(C)c1ccc(Br)cc1 | CN(C)c1c[c]c(Br)cc1 + [H] | 113.5 |
| methoxy | COc1ccc(Br)cc1 | COc1c[c]c(Br)cc1 + [H] | 113.8 |
| acetamido | CC(=O)Nc1ccc(Br)cc1 | CC(=O)Nc1c[c]c(Br)cc1 + [H] | 113.9 |
| ethynyl | C#Cc1ccc(Br)cc1 | C#Cc1c[c]c(Br)cc1 + [H] | 114.2 |
| carboxy | O=C(O)c1ccc(Br)cc1 | O=C(O)c1c[c]c(Br)cc1 + [H] | 114.4 |

| substituent | molecule | product | bond dissociation enthalpy (kcal/mol) |
| --- | --- | --- | --- |
| ethynyl | C#CCNS(=O)(=O)c1cccc(Br)c1 | C#CCNS(=O)(=O)c1cc[c]c(Br)c1 + [H] | 114.3 |
| carboxy | O=C(O)CNS(=O)(=O)c1cccc(Br)c1 | O=C(O)CNS(=O)(=O)c1cc[c]c(Br)c1 + [H] | 114.4 |
| ethyl | CCCNS(=O)(=O)c1cccc(Br)c1 | CCCNS(=O)(=O)c1cc[c]c(Br)c1 + [H] | 114.4 |
| amino | NCNS(=O)(=O)c1cccc(Br)c1 | NCNS(=O)(=O)c1cc[c]c(Br)c1 + [H] | 114.4 |
| trifluoromethyl | O=S(=O)(NCC(F)(F)F)c1cccc(Br)c1 | O=S(=O)(NCC(F)(F)F)c1cc[c]c(Br)c1 + [H] | 114.5 |

Proton affinity

| substituent | molecule | product | proton affinity (kcal/mol) |
| --- | --- | --- | --- |
| 4-chlorophenyl | COP(=O)(Cc1ccc(Cl)cc1)OC | COP(=[OH+])(Cc1ccc(Cl)cc1)OC | 214.2 |
| allyl | C=CCCP(=O)(OC)OC | C=CCCP(=[OH+])(OC)OC | 218.5 |
| dimethylphosphino | COP(=O)(CP(C)C)OC | COP(=[OH+])(CP(C)C)OC | 218.7 |
| dimethylamino | COP(=O)(CN(C)C)OC | COP(=[OH+])(CN(C)C)OC | 219.3 |
| 4-aminophenyl | COP(=O)(Cc1ccc(N)cc1)OC | COP(=[OH+])(Cc1ccc(N)cc1)OC | 220.4 |